Distorted molecules, calculated positions (Å) and forces (eV/Å, ±0.009). Atoms in the order of the SMILES, hydrogens last

C[Si](C)(C)/C=C\C=C/C#N

Energy above the relaxed shape: 6.193 eV

23
positions, forces
C -0.615 1.417 -1.769 -12.810 -7.051 8.746
Si -0.502 -0.588 -1.124 7.116 6.444 -1.618
C 0.138 -1.489 -2.539 1.278 1.167 -5.952
C -1.857 -1.331 -0.489 1.041 -0.738 10.457
C 1.180 -0.396 -0.010 -0.991 -4.417 -5.314
C 1.139 0.046 1.184 7.427 0.520 3.759
C 0.241 0.849 1.800 -0.194 0.830 3.065
C 0.301 1.402 3.014 1.372 -0.122 1.477
C 1.558 1.306 3.834 -5.102 0.394 -2.952
N 2.465 1.402 4.499 3.073 0.059 2.131
H -1.485 1.234 -2.336 -0.567 0.654 -1.717
H 0.157 1.720 -2.078 10.642 4.572 -4.459
H -1.120 1.858 -0.787 1.672 -0.186 -1.978
H -0.658 -1.571 -3.429 1.401 -0.303 2.019
H 0.606 -2.438 -2.346 -0.104 -0.573 -0.004
H 1.062 -0.872 -3.293 -2.584 -1.473 2.744
H -2.571 -1.427 -1.119 -5.039 -1.108 -3.778
H -1.384 -2.280 -0.071 -1.111 0.564 -0.827
H -2.241 -0.818 0.655 0.856 -1.269 -3.618
H 2.125 -1.024 -0.357 -1.999 1.542 0.640
H 2.241 0.029 1.729 -2.749 -0.069 -0.795
H -0.630 0.993 1.346 -3.696 0.607 -2.048
H -0.611 1.876 3.418 1.066 -0.043 0.022

Bond to hydrogen, length, relaxed length, force on H away from its neighbour:
C1–H11 1.054 1.090 1.278
C1–H12 0.885 1.090 12.405
C1–H13 1.189 1.090 -2.413
C3–H14 1.197 1.091 -2.412
C3–H15 1.076 1.091 0.460
C3–H16 1.343 1.091 -3.996
C4–H17 0.957 1.092 6.358
C4–H18 1.140 1.090 -1.234
C4–H19 1.311 1.090 -3.904
C5–H20 1.187 1.088 -2.595
C6–H21 1.230 1.086 -2.815
C7–H22 0.993 1.082 4.267
C8–H23 1.104 1.079 -0.891

C#CCC(=O)C(=O)Cc1ccc(N)cc1

Energy above the relaxed shape: 0.354 eV

26
positions, forces
C -0.523 -2.345 -1.153 -0.277 0.071 -0.095
C -1.642 -1.929 -0.931 2.416 -0.881 -0.402
C -2.859 -1.320 -0.574 -3.620 0.368 0.203
C -2.656 0.010 0.132 0.732 -0.119 -0.854
O -2.867 0.210 1.297 -0.218 0.078 0.166
C -2.045 1.123 -0.770 0.195 0.469 1.320
O -2.291 1.218 -1.937 -0.403 -0.355 -0.734
C -1.093 2.054 -0.044 -0.328 0.535 -0.907
C 0.161 1.266 0.202 0.578 0.854 -0.375
C 1.130 1.121 -0.793 0.100 -0.549 -1.773
C 2.280 0.341 -0.642 -0.208 0.209 0.965
C 2.524 -0.234 0.632 0.280 0.038 -0.669
N 3.713 -0.954 0.870 -0.384 1.386 -1.414
C 1.592 -0.029 1.651 -0.207 0.494 -0.935
C 0.432 0.722 1.429 -0.106 -0.635 1.268
H 0.453 -2.726 -1.410 -0.585 0.213 0.188
H -3.500 -1.110 -1.488 0.819 -0.198 0.854
H -3.508 -1.947 0.102 0.819 0.417 -0.587
H -0.944 2.920 -0.720 0.155 -0.526 0.339
H -1.551 2.431 0.866 0.073 -0.235 0.195
H 0.938 1.495 -1.822 0.035 0.004 0.904
H 3.003 0.220 -1.459 -0.407 0.069 0.377
H 4.154 -1.289 0.020 -0.144 -0.050 0.485
H 3.629 -1.620 1.580 0.048 -1.112 0.918
H 1.789 -0.434 2.605 0.112 -0.384 0.951
H -0.303 0.860 2.239 0.525 -0.159 -0.386

Bond to hydrogen, length, relaxed length, force on H away from its neighbour:
C1–H16 1.079 1.061 -0.649
C3–H17 1.136 1.091 -1.186
C3–H18 1.128 1.087 -1.055
C8–H19 1.109 1.088 -0.597
C8–H20 1.086 1.089 0.051
C10–H21 1.112 1.083 -0.842
C11–H22 1.098 1.083 -0.556
N13–H23 1.014 1.006 -0.452
N13–H24 0.977 1.007 1.421
C14–H25 1.055 1.082 1.028
C15–H26 1.102 1.082 -0.654

CC(C)(C)[C@@H]1O[C@H]1C(=O)O

Energy above the relaxed shape: 0.496 eV

22
positions, forces
C -1.062 0.266 -1.662 0.825 1.857 -0.282
C -0.874 0.292 -0.145 0.905 -1.348 -0.966
C -0.734 1.673 0.378 -0.441 1.839 -1.712
C -2.022 -0.406 0.496 -1.947 -1.895 1.115
C 0.343 -0.564 0.149 1.188 0.059 0.077
O 0.908 -0.507 1.477 0.040 -0.170 -0.420
C 1.708 -0.034 0.368 -0.587 1.997 0.624
C 2.941 -0.812 0.056 -3.310 -0.942 1.958
O 3.710 -0.513 -0.751 2.994 1.523 -2.926
O 3.000 -1.960 0.694 -0.699 -1.643 1.931
H -1.944 0.853 -1.921 -0.088 -0.088 -0.019
H -1.171 -0.711 -2.063 -0.111 -0.938 -0.210
H -0.201 0.765 -2.184 -0.642 -0.488 0.491
H -1.713 2.194 0.249 0.769 -0.255 0.193
H -0.467 1.672 1.388 0.256 0.015 1.641
H 0.036 2.278 -0.165 -0.639 -0.545 0.267
H -2.993 0.114 0.288 0.803 -0.384 0.173
H -2.148 -1.498 0.135 0.273 1.704 0.359
H -1.908 -0.490 1.616 -0.071 0.269 -1.082
H 0.368 -1.572 -0.263 -0.461 0.020 0.066
H 1.854 1.071 0.379 -0.106 -1.013 -0.127
H 2.270 -2.028 1.380 1.047 0.425 -1.149

Bond to hydrogen, length, relaxed length, force on H away from its neighbour:
C1–H11 1.091 1.090 0.028
C1–H12 1.062 1.091 0.954
C1–H13 1.124 1.091 -0.937
C3–H14 1.116 1.089 -0.816
C3–H15 1.045 1.090 1.652
C3–H16 1.120 1.090 -0.863
C4–H17 1.121 1.091 -0.906
C4–H18 1.157 1.091 -1.750
C4–H19 1.129 1.090 -1.101
C5–H20 1.089 1.087 -0.054
C7–H21 1.115 1.080 -1.019
O10–H22 1.004 0.970 -1.575